## Bond lengths and angles of O=S(=O)(c1ccccc1F)[C@]12CCCCC[C@H]1CCCC2 (calculated, isolated molecules, atoms numbered as in the SMILES, hydrogens last)

bond,length (Å)
O1=S2,1.434
S2=O3,1.437
S2-C4,1.783
C4:C5,1.396
C5:C6,1.387
C6:C7,1.391
C7:C8,1.388
C8:C9,1.384
C9-F10,1.334
S2-C11,1.835
C11-C12,1.542
C12-C13,1.530
C13-C14,1.526
C14-C15,1.536
C15-C16,1.530
C16-C17,1.536
C17-C18,1.534
C18-C19,1.520
C19-C20,1.520
C20-C21,1.525
C9:C4,1.391
C17-C11,1.546
C21-C11,1.545

angle,value (degrees)
O1-S2-O3,118.8
O1-S2-C4,107.7
O1-S2-C11,111.4
O3-S2-C4,105.3
O3-S2-C11,106.2
C4-S2-C11,106.7
S2-C4-C5,117.8
S2-C4-C9,123.6
C5-C4-C9,118.4
C4-C5-C6,120.6
C5-C6-C7,119.8
C6-C7-C8,120.3
C7-C8-C9,119.1
C8-C9-F10,117.8